# Isomers (calculated, gas phase, 298.15 K, machine-learned potential, ±0.01 eV)

## C5H9N7O

isomer	ΔH relative to the lowest isomer listed (eV)
CNc1nnncc1NN/C=N/O	0.056
CNc1nnncc1NN/C=N\O	0.000

## C8H11BO3

isomer	ΔH relative to the lowest isomer listed (eV)
CC(=O)/C=C/C=C\C=C/B(O)O	0.145
CC(=O)/C=C/C=C\C=C\B(O)O	0.064
CC(=O)/C=C/C=C/C=C\B(O)O	0.046
CC(=O)/C=C/C=C/C=C/B(O)O	0.000

## C12H13NO

isomer	ΔH relative to the lowest isomer listed (eV)
C=C(/C=C/NC(C)=O)c1ccccc1	0.033
C=C(/C=C\NC(C)=O)c1ccccc1	0.000